**Computed conformers (gas phase, atoms numbered as in the SMILES, hydrogens last, ±0.4 kJ/mol)**

NC(=O)c1cn[nH]c1

conformer,shape,relative energy (kJ/mol)
1,H9-N1-C2-O3 9°; N1-C2-C4-C5 -4°,0.00
2,H9-N1-C2-O3 -11°; N1-C2-C4-C5 -170°,4.88

NC(=O)c1cn[nH]n1

conformer,shape,relative energy (kJ/mol)
1,H9-N1-C2-O3 -2°; N1-C2-C4-C5 179°,0.00
2,H9-N1-C2-O3 159°; N1-C2-C4-C5 -19°,22.68

NC(=O)c1cnc([C@@H](F)CO)nc1C#Cc1[nH]nnc1N

conformer,shape,relative energy (kJ/mol)
1,H22-N1-C2-O3 -9°; N1-C2-C4-C5 -162°; N6-C7-C8-F9 -157°; C7-C8-C10-O11 74°; C8-C10-O11-H28 -61°; hydrogen bond O11-H···N6 2.08 Å,0.00
2,H22-N1-C2-O3 -174°; N1-C2-C4-C5 -161°; N6-C7-C8-F9 167°; C7-C8-C10-O11 -57°; C8-C10-O11-H28 -55°,3.89
3,H22-N1-C2-O3 -165°; N1-C2-C4-C5 35°; N6-C7-C8-F9 54°; C7-C8-C10-O11 66°; C8-C10-O11-H28 -72°; hydrogen bond O11-H···N12 2.17 Å; hydrogen bond N17-H···O3 2.24 Å,3.99
4,H22-N1-C2-O3 -164°; N1-C2-C4-C5 36°; N6-C7-C8-F9 -39°; C7-C8-C10-O11 179°; C8-C10-O11-H28 60°; hydrogen bond N17-H···O3 2.25 Å,4.75
5,H22-N1-C2-O3 -5°; N1-C2-C4-C5 37°; N6-C7-C8-F9 138°; C7-C8-C10-O11 179°; C8-C10-O11-H28 60°; hydrogen bond N17-H···O3 2.27 Å,5.39

NC(=O)c1cnc(C(N)=O)nn1

conformer,shape,relative energy (kJ/mol)
1,H13-N1-C2-O3 0°; N1-C2-C4-C5 -179°; N6-C7-C8-N9 180°; C7-C8-N9-H16 0°,0.00
2,H13-N1-C2-O3 -179°; N1-C2-C4-C5 180°; N6-C7-C8-N9 -1°; C7-C8-N9-H16 180°,3.15

NC(=O)c1cnc(CCO)c(OC(F)(F)F)c1N

conformer,shape,relative energy (kJ/mol)
1,H19-N1-C2-O3 -160°; N1-C2-C4-C5 16°; N6-C7-C8-C9 34°; C7-C8-C9-O10 -71°; C8-C9-O10-H26 56°; hydrogen bond O10-H···N6 2.02 Å; hydrogen bond N18-H···O3 1.90 Å,0.00
2,H19-N1-C2-O3 8°; N1-C2-C4-C5 -17°; N6-C7-C8-C9 56°; C7-C8-C9-O10 -70°; C8-C9-O10-H26 44°; hydrogen bond O10-H···N6 2.02 Å; hydrogen bond N18-H···O3 1.90 Å,2.05
3,H19-N1-C2-O3 -160°; N1-C2-C4-C5 13°; N6-C7-C8-C9 54°; C7-C8-C9-O10 -70°; C8-C9-O10-H26 45°; hydrogen bond O10-H···N6 2.01 Å; hydrogen bond N18-H···O3 1.89 Å,2.20

NC(=O)c1cnc(COC(F)(F)F)c(S(=O)(=O)C2CCCCC2)n1

conformer,shape,relative energy (kJ/mol)
1,H25-N1-C2-O3 2°; N1-C2-C4-C5 178°; N6-C7-C8-O9 115°; C7-C8-O9-C10 176°; C8-O9-C10-F11 63°; S15 on C18 equatorial,0.00
2,H25-N1-C2-O3 -2°; N1-C2-C4-C5 -177°; N6-C7-C8-O9 -119°; C7-C8-O9-C10 75°; C8-O9-C10-F11 -65°; S15 on C18 equatorial,0.46
3,H25-N1-C2-O3 177°; N1-C2-C4-C5 -179°; N6-C7-C8-O9 -12°; C7-C8-O9-C10 103°; C8-O9-C10-F11 -53°; S15 on C18 equatorial,9.25
4,H25-N1-C2-O3 -5°; N1-C2-C4-C5 -176°; N6-C7-C8-O9 -2°; C7-C8-O9-C10 -178°; C8-O9-C10-F11 -60°; S15 on C18 equatorial,10.16